Electron affinities of radicals (computed, isolated molecules, 298.15 K, ±1.9 kJ/mol)

{"radical": "O=C[CH]C(=O)NC[SiH3]", "anion": "O=C[CH-]C(=O)NC[SiH3]", "electron_affinity_kj_per_mol": 285}
{"radical": "O=CCC(=O)[N]C[SiH3]", "anion": "O=CCC(=O)[N-]C[SiH3]", "electron_affinity_kj_per_mol": 302}
{"radical": "O=C[CH]C(=O)NCc1ccccc1", "anion": "O=C[CH-]C(=O)NCc1ccccc1", "electron_affinity_kj_per_mol": 288}
{"radical": "O=CCC(=O)[N]Cc1ccccc1", "anion": "O=CCC(=O)[N-]Cc1ccccc1", "electron_affinity_kj_per_mol": 320}
{"radical": "O=C[CH]NC(=O)CBr", "anion": "O=C[CH-]NC(=O)CBr", "electron_affinity_kj_per_mol": 201}
{"radical": "O=CC[N]C(=O)CBr", "anion": "O=CC[N-]C(=O)CBr", "electron_affinity_kj_per_mol": 339}
{"radical": "O=CCNC(=O)[CH]Br", "anion": "O=CCNC(=O)[CH-]Br", "electron_affinity_kj_per_mol": 205}
{"radical": "O=C[CH]NC(=O)CC(F)(F)F", "anion": "O=C[CH-]NC(=O)CC(F)(F)F", "electron_affinity_kj_per_mol": 209}
{"radical": "O=CC[N]C(=O)CC(F)(F)F", "anion": "O=CC[N-]C(=O)CC(F)(F)F", "electron_affinity_kj_per_mol": 348}
{"radical": "O=CCNC(=O)[CH]C(F)(F)F", "anion": "O=CCNC(=O)[CH-]C(F)(F)F", "electron_affinity_kj_per_mol": 274}
{"radical": "O=C[CH]NC(=O)CCl", "anion": "O=C[CH-]NC(=O)CCl", "electron_affinity_kj_per_mol": 200}
{"radical": "O=CC[N]C(=O)CCl", "anion": "O=CC[N-]C(=O)CCl", "electron_affinity_kj_per_mol": 336}
{"radical": "O=CCNC(=O)[CH]Cl", "anion": "O=CCNC(=O)[CH-]Cl", "electron_affinity_kj_per_mol": 196}
{"radical": "O=C[CH]NC(=O)CO", "anion": "O=C[CH-]NC(=O)CO", "electron_affinity_kj_per_mol": 208}
{"radical": "O=CC[N]C(=O)CO", "anion": "O=CC[N-]C(=O)CO", "electron_affinity_kj_per_mol": 338}
{"radical": "O=CCNC(=O)[CH]O", "anion": "O=CCNC(=O)[CH-]O", "electron_affinity_kj_per_mol": 129}
{"radical": "[O]CC(=O)NCC=O", "anion": "O=CCNC(=O)C[O-]", "electron_affinity_kj_per_mol": 271}
{"radical": "O=NOCC(=O)[N]CCl", "anion": "O=NOCC(=O)[N-]CCl", "electron_affinity_kj_per_mol": 357}
{"radical": "O=NOCC(=O)[N]CF", "anion": "O=NOCC(=O)[N-]CF", "electron_affinity_kj_per_mol": 341}